Bond dissociation enthalpies of CCOC(NB(O)O)(c1sc(C)c(C)c1C(=O)C(N)=O)P(C)CF, computed (isolated molecules, 298.15 K, some bonds left out, ±0.8 kcal/mol)

{"bond": "C-P", "radicals_formed": "CCO[C](NB(O)O)c1sc(C)c(C)c1C(=O)C(N)=O + C[P]CF", "bond_dissociation_enthalpy_kcal_per_mol": 49.8}
{"bond": "C-O", "radicals_formed": "CC[O] + Cc1sc([C](NB(O)O)P(C)CF)c(C(=O)C(N)=O)c1C", "bond_dissociation_enthalpy_kcal_per_mol": 68.0}
{"bond": "C-P", "radicals_formed": "CCOC(NB(O)O)([P]C)c1sc(C)c(C)c1C(=O)C(N)=O + [CH2]F", "bond_dissociation_enthalpy_kcal_per_mol": 74.1}
{"bond": "C-P", "radicals_formed": "CCOC(NB(O)O)([P]CF)c1sc(C)c(C)c1C(=O)C(N)=O + [CH3] (methyl radical)", "bond_dissociation_enthalpy_kcal_per_mol": 77.1}
{"bond": "C-N", "radicals_formed": "CCO[C](c1sc(C)c(C)c1C(=O)C(N)=O)P(C)CF + [NH]B(O)O", "bond_dissociation_enthalpy_kcal_per_mol": 79.0}
{"bond": "C-C", "radicals_formed": "CCOC(NB(O)O)(c1sc(C)c(C)c1[C]=O)P(C)CF + N[C]=O", "bond_dissociation_enthalpy_kcal_per_mol": 79.1}
{"bond": "C-H", "radicals_formed": "[CH2]c1sc(C(NB(O)O)(OCC)P(C)CF)c(C(=O)C(N)=O)c1C + [H] (hydrogen atom)", "bond_dissociation_enthalpy_kcal_per_mol": 86.5}
{"bond": "C-H", "radicals_formed": "[CH2]c1c(C)sc(C(NB(O)O)(OCC)P(C)CF)c1C(=O)C(N)=O + [H] (hydrogen atom)", "bond_dissociation_enthalpy_kcal_per_mol": 89.9}
{"bond": "C-C", "radicals_formed": "[CH3] (methyl radical) + [CH2]OC(NB(O)O)(c1sc(C)c(C)c1C(=O)C(N)=O)P(C)CF", "bond_dissociation_enthalpy_kcal_per_mol": 90.3}
{"bond": "C-C", "radicals_formed": "CCO[C](NB(O)O)P(C)CF + Cc1s[c]c(C(=O)C(N)=O)c1C", "bond_dissociation_enthalpy_kcal_per_mol": 91.6}
{"bond": "C-H", "radicals_formed": "CCOC(NB(O)O)(c1sc(C)c(C)c1C(=O)C(N)=O)P(C)[CH]F + [H] (hydrogen atom)", "bond_dissociation_enthalpy_kcal_per_mol": 96.4}
{"bond": "C-H", "radicals_formed": "C[CH]OC(NB(O)O)(c1sc(C)c(C)c1C(=O)C(N)=O)P(C)CF + [H] (hydrogen atom)", "bond_dissociation_enthalpy_kcal_per_mol": 97.3}
{"bond": "C-H", "radicals_formed": "[CH2]P(CF)C(NB(O)O)(OCC)c1sc(C)c(C)c1C(=O)C(N)=O + [H] (hydrogen atom)", "bond_dissociation_enthalpy_kcal_per_mol": 98.6}
{"bond": "N-H", "radicals_formed": "CCOC([N]B(O)O)(c1sc(C)c(C)c1C(=O)C(N)=O)P(C)CF + [H] (hydrogen atom)", "bond_dissociation_enthalpy_kcal_per_mol": 100.5}
{"bond": "C-N", "radicals_formed": "CCOC(NB(O)O)(c1sc(C)c(C)c1C(=O)[C]=O)P(C)CF + [NH2] (amino radical)", "bond_dissociation_enthalpy_kcal_per_mol": 101.1}
{"bond": "C-C", "radicals_formed": "CCOC(NB(O)O)(c1[c]c(C)c(C)s1)P(C)CF + NC(=O)[C]=O", "bond_dissociation_enthalpy_kcal_per_mol": 102.1}
{"bond": "C-H", "radicals_formed": "[CH2]COC(NB(O)O)(c1sc(C)c(C)c1C(=O)C(N)=O)P(C)CF + [H] (hydrogen atom)", "bond_dissociation_enthalpy_kcal_per_mol": 102.5}
{"bond": "C-F", "radicals_formed": "[CH2]P(C)C(NB(O)O)(OCC)c1sc(C)c(C)c1C(=O)C(N)=O + [F] (fluorine atom)", "bond_dissociation_enthalpy_kcal_per_mol": 104.6}
{"bond": "C-C", "radicals_formed": "CCOC(NB(O)O)(c1s[c]c(C)c1C(=O)C(N)=O)P(C)CF + [CH3] (methyl radical)", "bond_dissociation_enthalpy_kcal_per_mol": 108.1}
{"bond": "N-H", "radicals_formed": "CCOC(NB(O)O)(c1sc(C)c(C)c1C(=O)C([NH])=O)P(C)CF + [H] (hydrogen atom)", "bond_dissociation_enthalpy_kcal_per_mol": 115.3}
{"bond": "O-H", "radicals_formed": "CCOC(NB([O])O)(c1sc(C)c(C)c1C(=O)C(N)=O)P(C)CF + [H] (hydrogen atom)", "bond_dissociation_enthalpy_kcal_per_mol": 117.6}
{"bond": "B-N", "radicals_formed": "CCOC([NH])(c1sc(C)c(C)c1C(=O)C(N)=O)P(C)CF + O[B]O", "bond_dissociation_enthalpy_kcal_per_mol": 121.1}
{"bond": "B-O", "radicals_formed": "CCOC(N[B]O)(c1sc(C)c(C)c1C(=O)C(N)=O)P(C)CF + [OH] (hydroxyl radical)", "bond_dissociation_enthalpy_kcal_per_mol": 147.7}